Proton affinities (calculated, gas phase, 298.15 K, ±0.5 kcal/mol)

ON=CCc1ccc(F)cc1

ion formed: atom | proton affinity (kcal/mol)
O[NH+]=CCc1ccc(F)cc1: N | 206.4
[OH2+]N=CCc1ccc(F)cc1: O | 184.7

OCc1cnc(CO)nc1

OCc1cnc(CO)[nH+]c1: N | 225.0
OCc1ncc(C[OH2+])cn1: O | 179.6